**Effects of one substituent (calculated, isolated molecules, 298.15 K, ±0.5 kcal/mol)**

Bond dissociation enthalpy

| substituent | molecule | product | bond dissociation enthalpy (kcal/mol) |
| --- | --- | --- | --- |
| hydroxymethyl | OCc1cscc1C1CC1 | OCc1[c]scc1C1CC1 + [H] | 116.5 |
| acetyl | CC(=O)c1cscc1C1CC1 | CC(=O)c1[c]scc1C1CC1 + [H] | 116.7 |
| H | c1cc(C2CC2)cs1 | [c]1cc(C2CC2)cs1 + [H] | 117.0 |
| ethyl | CCc1cscc1C1CC1 | CCc1[c]scc1C1CC1 + [H] | 117.2 |
| cyclopropyl | c1scc(C2CC2)c1C1CC1 | [c]1scc(C2CC2)c1C1CC1 + [H] | 117.3 |
| methyl | Cc1cscc1C1CC1 | Cc1[c]scc1C1CC1 + [H] | 117.4 |
| benzyl | c1ccc(Cc2cscc2C2CC2)cc1 | [c]1scc(C2CC2)c1Cc1ccccc1 + [H] | 117.4 |
| carbamoyl | NC(=O)c1cscc1C1CC1 | NC(=O)c1[c]scc1C1CC1 + [H] | 117.5 |
| methoxy | COc1cscc1C1CC1 | COc1[c]scc1C1CC1 + [H] | 118.2 |
| chloro | Clc1cscc1C1CC1 | Clc1[c]scc1C1CC1 + [H] | 119.3 |
| hydroxy | Oc1cscc1C1CC1 | Oc1[c]scc1C1CC1 + [H] | 119.4 |
| methylsulfonyl | CS(=O)(=O)c1cscc1C1CC1 | CS(=O)(=O)c1[c]scc1C1CC1 + [H] | 119.9 |

| substituent | molecule | product | bond dissociation enthalpy (kcal/mol) |
| --- | --- | --- | --- |
| phenyl | c1ccc(-c2ccc(-c3ccccc3)o2)cc1 | [c]1cc(-c2ccccc2)oc1-c1ccccc1 + [H] | 119.6 |
| methyl | Cc1ccc(-c2ccccc2)o1 | Cc1[c]cc(-c2ccccc2)o1 + [H] | 119.8 |
| cyclopropyl | c1ccc(-c2ccc(C3CC3)o2)cc1 | [c]1cc(-c2ccccc2)oc1C1CC1 + [H] | 120.0 |
| benzyl | c1ccc(Cc2ccc(-c3ccccc3)o2)cc1 | [c]1cc(-c2ccccc2)oc1Cc1ccccc1 + [H] | 120.2 |
| formyl | O=Cc1ccc(-c2ccccc2)o1 | O=Cc1[c]cc(-c2ccccc2)o1 + [H] | 120.4 |
| carboxy | O=C(O)c1ccc(-c2ccccc2)o1 | O=C(O)c1[c]cc(-c2ccccc2)o1 + [H] | 120.7 |
| acetoxy | CC(=O)Oc1ccc(-c2ccccc2)o1 | CC(=O)Oc1[c]cc(-c2ccccc2)o1 + [H] | 121.1 |
| carbamoyl | NC(=O)c1ccc(-c2ccccc2)o1 | NC(=O)c1[c]cc(-c2ccccc2)o1 + [H] | 121.3 |
| fluoro | Fc1ccc(-c2ccccc2)o1 | Fc1[c]cc(-c2ccccc2)o1 + [H] | 122.0 |
| nitro | O=[N+]([O-])c1ccc(-c2ccccc2)o1 | O=[N+]([O-])c1[c]cc(-c2ccccc2)o1 + [H] | 122.1 |

Proton affinity

| substituent | molecule | product | proton affinity (kcal/mol) |
| --- | --- | --- | --- |
| cyano | C=Cc1ccc(C#N)nn1 | C=Cc1ccc(C#N)[nH+]n1 | 208.8 |
| nitro | C=Cc1ccc([N+](=O)[O-])nn1 | C=Cc1ccc([N+](=O)[O-])[nH+]n1 | 209.1 |
| H | C=Cc1cccnn1 | C=Cc1ccc[nH+]n1 | 222.1 |
| ethynyl | C#Cc1ccc(C=C)nn1 | C#Cc1ccc(C=C)n[nH+]1 | 223.1 |
| methoxy | C=Cc1ccc(OC)nn1 | C=Cc1ccc(OC)[nH+]n1 | 223.5 |
| acetoxy | C=Cc1ccc(OC(C)=O)nn1 | C=Cc1ccc(OC(C)=O)[nH+]n1 | 225.9 |
| methyl | C=Cc1ccc(C)nn1 | C=Cc1ccc(C)[nH+]n1 | 227.0 |
| hydroxymethyl | C=Cc1ccc(CO)nn1 | C=Cc1ccc(CO)[nH+]n1 | 227.7 |
| ethyl | C=Cc1ccc(CC)nn1 | C=Cc1ccc(CC)[nH+]n1 | 228.1 |
| cyclopropyl | C=Cc1ccc(C2CC2)nn1 | C=Cc1ccc(C2CC2)[nH+]n1 | 228.9 |
| benzyl | C=Cc1ccc(Cc2ccccc2)nn1 | C=Cc1ccc(Cc2ccccc2)[nH+]n1 | 231.9 |
| dimethylamino | C=Cc1ccc(N(C)C)nn1 | C=Cc1ccc(N(C)C)[nH+]n1 | 235.2 |